Conformers (calculated, isolated molecules, atoms numbered as in the SMILES, hydrogens last, machine-learned potential, ±0.1 kcal/mol)

CC(=O)N[C@H]1CCc2cnccc2[C@H]1[N+](=O)[O-]:

conformer: shape | energy above the lowest (kcal/mol)
1: C1-C2-N4-C5 174°; C2-N4-C5-C6 158°; C13-C14-N15-O16 -95° | 0.00
2: C1-C2-N4-C5 178°; C2-N4-C5-C6 155°; C13-C14-N15-O16 84° | 0.06
3: C1-C2-N4-C5 172°; C2-N4-C5-C6 76°; C13-C14-N15-O16 -135°; hydrogen bond N4-H···O17 2.15 Å | 1.60
4: C1-C2-N4-C5 171°; C2-N4-C5-C6 77°; C13-C14-N15-O16 46°; hydrogen bond N4-H···O16 2.16 Å | 1.62
5: C1-C2-N4-C5 171°; C2-N4-C5-C6 77°; C13-C14-N15-O16 46°; hydrogen bond N4-H···O16 2.15 Å | 1.66

CC(=O)N[C@H]1CCc2cnn([C@H](C)[C@H]3C[C@H]3C(N)(F)F)c2C1:

1: C1-C2-N4-C5 -175°; C2-N4-C5-C6 83°; N10-N11-C12-C13 68°; N11-C12-C14-C15 -155°; C15-C16-C17-N18 -93° | 0.00
2: C1-C2-N4-C5 176°; C2-N4-C5-C6 169°; N10-N11-C12-C13 -112°; N11-C12-C14-C15 -130°; C15-C16-C17-N18 30°; hydrogen bond N18-H···N10 2.09 Å | 0.27
3: C1-C2-N4-C5 -178°; C2-N4-C5-C6 81°; N10-N11-C12-C13 69°; N11-C12-C14-C15 -158°; C15-C16-C17-N18 15° | 0.41
4: C1-C2-N4-C5 -175°; C2-N4-C5-C6 76°; N10-N11-C12-C13 -107°; N11-C12-C14-C15 -128°; C15-C16-C17-N18 32°; hydrogen bond N18-H···N10 2.09 Å | 0.58
5: C1-C2-N4-C5 178°; C2-N4-C5-C6 168°; N10-N11-C12-C13 -129°; N11-C12-C14-C15 -161°; C15-C16-C17-N18 149°; hydrogen bond N18-H···N10 2.12 Å | 1.45

CC(=O)N[C@H]1CCc2cnn([C@H](C)[C@H]3C[C@@H]3C(N)(F)F)c2C1:

1: C1-C2-N4-C5 179°; C2-N4-C5-C6 165°; N10-N11-C12-C13 90°; N11-C12-C14-C15 -141°; C15-C16-C17-N18 -152° | 0.00
2: C1-C2-N4-C5 179°; C2-N4-C5-C6 81°; N10-N11-C12-C13 -129°; N11-C12-C14-C15 -133°; C15-C16-C17-N18 -26° | 1.91
3: C1-C2-N4-C5 -176°; C2-N4-C5-C6 79°; N10-N11-C12-C13 43°; N11-C12-C14-C15 -21°; C15-C16-C17-N18 -22° | 3.59
4: C1-C2-N4-C5 177°; C2-N4-C5-C6 164°; N10-N11-C12-C13 35°; N11-C12-C14-C15 -162°; C15-C16-C17-N18 83° | 3.83
5: C1-C2-N4-C5 -176°; C2-N4-C5-C6 79°; N10-N11-C12-C13 57°; N11-C12-C14-C15 -151°; C15-C16-C17-N18 89° | 4.40

CC(=O)N[C@H]1CCc2cnn([C@H](C)[C@@H]3C[C@H]3C(N)(F)F)c2C1:

1: C1-C2-N4-C5 -180°; C2-N4-C5-C6 -62°; N10-N11-C12-C13 42°; N11-C12-C14-C15 53°; C15-C16-C17-N18 -88° | 0.00
2: C1-C2-N4-C5 -172°; C2-N4-C5-C6 78°; N10-N11-C12-C13 56°; N11-C12-C14-C15 -85°; C15-C16-C17-N18 154° | 0.14
3: C1-C2-N4-C5 -176°; C2-N4-C5-C6 81°; N10-N11-C12-C13 -128°; N11-C12-C14-C15 -73°; C15-C16-C17-N18 -89° | 0.54
4: C1-C2-N4-C5 -179°; C2-N4-C5-C6 164°; N10-N11-C12-C13 -102°; N11-C12-C14-C15 -74°; C15-C16-C17-N18 156° | 0.77
5: C1-C2-N4-C5 179°; C2-N4-C5-C6 77°; N10-N11-C12-C13 -142°; N11-C12-C14-C15 162°; C15-C16-C17-N18 19° | 1.45